**Acidities, calculated (isolated molecules, 298.15 K, from a machine-learned potential, ±0.5 kcal/mol)**

COC(=O)C(C)(N)O

| ion formed | atom | deprotonation enthalpy (kcal/mol) |
| --- | --- | --- |
| COC(=O)C(C)(N)[O-] | O | 362.9 |
| COC(=O)C(C)([NH-])O | N | 376.5 |

COC(=O)C1CCCN1

| ion formed | atom | deprotonation enthalpy (kcal/mol) |
| --- | --- | --- |
| COC(=O)[C-]1CCCN1 | C | 374.5 |
| COC(=O)C1CCC[N-]1 | N | 383.2 |

N#CC1CCCC(O)C1

| ion formed | atom | deprotonation enthalpy (kcal/mol) |
| --- | --- | --- |
| N#CC1CCCC([O-])C1 | O | 361.8 |
| N#C[C-]1CCCC(O)C1 | C | 370.6 |

NCc1ccc(O)s1

| ion formed | atom | deprotonation enthalpy (kcal/mol) |
| --- | --- | --- |
| NCc1ccc([O-])s1 | O | 334.6 |
| [NH-]Cc1ccc(O)s1 | N | 385.9 |

O=CCSSCCO

| ion formed | atom | deprotonation enthalpy (kcal/mol) |
| --- | --- | --- |
| O=C[CH-]SSCCO | C | 338.7 |

CC(=O)NC=CCl

| ion formed | atom | deprotonation enthalpy (kcal/mol) |
| --- | --- | --- |
| CC(=O)[N-]C=CCl | N | 348.2 |
| [CH2-]C(=O)NC=CCl | C | 363.6 |